# Computed geometry and vibrations (gas phase, Å, at the energy minimum)

## CS(=O)(=O)[C@@H]1CCC[C@H](C(F)(F)F)N1, C7H12F3NO2S

26
CS(=O)(=O)[C@@H]1CCC[C@H](C(F)(F)F)N1
C 0.032 -1.000 1.311
S -0.398 -0.005 -2.515
H 0.350 -1.724 -0.573
H -0.884 -1.578 1.502
H -2.133 0.723 1.490
O -1.422 0.774 -3.146
H 1.000 1.897 -2.424
H 0.069 1.875 -0.278
H -0.293 0.193 3.065
H -1.740 -0.535 -0.750
H 1.433 0.726 -3.699
H 1.862 0.376 -1.997
N 0.284 -0.823 -0.112
C -0.873 1.339 -0.143
F 0.918 -2.124 3.172
C -0.754 -0.043 -0.760
C 1.162 -1.827 1.891
O -0.180 -1.370 -2.907
H -1.661 1.894 -0.650
C -1.156 1.195 1.348
F 1.297 -2.985 1.230
C -0.075 0.349 2.009
C 1.140 0.847 -2.658
F 2.338 -1.203 1.841
H -1.205 2.176 1.818
H 0.888 0.857 1.933

Frequencies (harmonic, cm-1): 48, 56, 92, 117, 133, 185, 200, 229, 250, 272, 300, 313, 329, 385, 422, 457, 469, 500, 532, 538, 575, 596, 694, 724, 836, 836, 870, 887, 896, 951, 960, 975, 986, 1023, 1077, 1117, 1145, 1168, 1173, 1182, 1190, 1224, 1240, 1296, 1306, 1318, 1336, 1349, 1359, 1370, 1379, 1389, 1406, 1433, 1458, 1469, 1486, 1496, 1505, 1511, 2951, 2972, 3034, 3050, 3058, 3066, 3099, 3116, 3120, 3170, 3184, 3508
Zero-point energy: 534.4 kJ/mol
Entropy at 298.15 K (vibrations below 60 cm^-1 counted as 60): 483.2 J/(mol K)
Rotational constants (GHz): 1.114, 0.370, 0.318

## C[P@@](CCS(N)(=O)=O)c1ccco1, C7H12NO3PS

25
C[P@@](CCS(N)(=O)=O)c1ccco1
O -1.544 0.550 1.055
H -3.566 0.856 0.762
H -0.929 -2.112 -3.092
H 2.007 0.398 -1.538
N -0.313 -2.232 -2.301
O 1.061 -0.827 -3.830
C 1.115 -0.734 0.093
C 0.877 -0.341 2.846
C 1.113 -0.189 -1.323
C -0.804 2.639 0.790
S 1.123 -1.463 -2.552
H -0.166 -3.203 -2.069
P 1.203 0.641 1.329
H 0.221 -1.334 0.268
H -0.020 -0.950 2.751
H 1.991 -1.366 0.243
H -0.137 3.480 0.725
C -2.611 1.346 0.792
H -2.865 3.468 0.401
C -0.430 1.356 1.055
O 2.162 -2.389 -2.226
H 0.237 0.426 -1.528
C -2.224 2.634 0.620
H 1.734 -0.988 3.035
H 0.766 0.333 3.693

Frequencies (harmonic, cm-1): 26, 31, 42, 88, 108, 142, 167, 184, 195, 215, 238, 311, 322, 351, 385, 431, 459, 498, 542, 607, 638, 658, 712, 734, 751, 762, 780, 842, 889, 897, 899, 907, 914, 918, 956, 1024, 1065, 1090, 1096, 1130, 1146, 1180, 1186, 1219, 1240, 1302, 1321, 1332, 1404, 1409, 1456, 1470, 1476, 1478, 1505, 1593, 1598, 3038, 3047, 3063, 3104, 3126, 3128, 3136, 3257, 3267, 3286, 3539, 3652
Zero-point energy: 508.2 kJ/mol
Entropy at 298.15 K (vibrations below 60 cm^-1 counted as 60): 503.7 J/(mol K)
Rotational constants (GHz): 1.006, 0.358, 0.307

## O=C(CCC(=O)[C@@H]1CO1)c1ccccc1, C12H12O3

27
O=C(CCC(=O)[C@@H]1CO1)c1ccccc1
C 3.950 -0.165 -0.487
H -0.523 1.733 1.205
C -2.188 0.622 0.388
C -0.770 0.711 0.912
H -4.192 -2.034 -0.682
H 1.438 0.864 2.262
C 1.676 0.236 0.215
H 2.218 -0.399 -1.749
H 3.846 0.808 2.760
H -2.888 1.064 1.102
C 2.135 0.577 1.487
H 4.655 -0.453 -1.253
C 0.226 0.253 -0.134
C 3.496 0.546 1.772
H -2.488 -0.103 -2.432
H 5.461 0.152 1.006
O -0.151 -0.087 -1.239
C 4.403 0.176 0.786
C -3.623 -1.128 -0.849
H -0.656 0.085 1.798
H -2.309 1.170 -0.543
C -2.611 -0.818 0.206
C 2.593 -0.136 -0.771
H -3.794 -1.260 -3.033
O -4.348 -0.027 -1.398
C -3.383 -0.673 -2.223
O -2.173 -1.713 0.895

Frequencies (harmonic, cm-1): 30, 35, 45, 79, 102, 138, 152, 214, 247, 271, 331, 370, 407, 419, 473, 488, 539, 566, 624, 627, 667, 702, 745, 758, 784, 864, 877, 896, 926, 947, 976, 984, 999, 1010, 1016, 1018, 1050, 1078, 1094, 1105, 1159, 1171, 1175, 1192, 1197, 1217, 1246, 1260, 1274, 1332, 1351, 1386, 1396, 1418, 1451, 1460, 1484, 1530, 1532, 1630, 1649, 1735, 1768, 3050, 3059, 3098, 3122, 3131, 3171, 3185, 3194, 3202, 3210, 3214, 3225
Zero-point energy: 565.4 kJ/mol
Entropy at 298.15 K (vibrations below 60 cm^-1 counted as 60): 487.8 J/(mol K)
Rotational constants (GHz): 1.737, 0.274, 0.256

## C#CCCC(=O)OC(C)=O, C7H8O3

18
C#CCCC(=O)OC(C)=O
H 0.769 2.524 -0.719
H -2.528 -0.667 2.376
H -0.169 2.755 1.582
H 0.532 -3.367 -0.565
C 1.419 -1.479 -0.808
O -0.558 0.117 -1.936
O 2.545 -1.843 -0.936
H 1.008 1.456 1.467
H -0.518 -2.007 -0.064
H -0.263 -2.333 -1.773
C 0.014 1.770 1.153
C -0.037 1.874 -0.375
C 0.208 -2.358 -0.794
C 0.127 0.540 -1.049
H -0.983 2.288 -0.710
O 1.210 -0.118 -0.543
C -1.799 0.024 2.031
C -0.976 0.823 1.662

Frequencies (harmonic, cm-1): 32, 50, 62, 100, 131, 164, 218, 261, 335, 384, 426, 524, 549, 583, 620, 650, 662, 674, 797, 853, 889, 972, 1023, 1031, 1062, 1078, 1170, 1192, 1248, 1275, 1365, 1378, 1407, 1474, 1476, 1485, 1489, 1822, 1858, 2177, 3065, 3071, 3072, 3112, 3143, 3157, 3177, 3461
Zero-point energy: 360.1 kJ/mol
Entropy at 298.15 K (vibrations below 60 cm^-1 counted as 60): 434.0 J/(mol K)
Rotational constants (GHz): 1.970, 0.924, 0.837

## OCCc1cc[nH]c1CO[C@@H]1CCC[C@@H]2CCCN[C@@H]21, C16H26N2O2

46
OCCc1cc[nH]c1CO[C@@H]1CCC[C@@H]2CCCN[C@@H]21
C 3.594 3.444 -1.611
C -2.368 -3.081 -0.184
H -4.081 -2.454 -1.343
H 0.927 0.442 -1.470
H 0.512 -1.176 0.008
C -0.207 -3.590 1.059
C 1.859 3.510 1.291
H 0.272 1.926 -2.161
C -0.604 -3.028 2.422
H -3.125 -0.220 -1.993
H 4.261 3.576 -0.761
H 0.733 -1.342 2.416
H -0.412 -3.146 -1.029
H -3.202 -0.399 -0.254
H 1.076 2.456 3.095
H -0.043 -3.526 3.214
H -0.695 -1.103 3.413
C -0.344 -1.527 2.473
C 0.821 2.100 -0.120
H 0.879 -3.518 0.953
H -0.080 0.953 1.391
O 4.186 4.160 -2.685
H -0.464 -4.649 0.993
H -2.857 -2.820 0.758
C -0.865 -2.819 -0.087
C 2.202 3.952 -1.256
H -2.603 -2.621 -2.271
H -2.536 -4.150 -0.331
C 0.288 1.307 -1.260
C -1.227 -0.536 -1.079
C -0.574 -1.316 0.068
H 2.441 4.326 1.684
O -1.036 0.861 -0.983
H 3.628 4.050 -3.457
H 3.550 2.373 -1.831
H 1.552 3.840 -2.129
C -3.005 -2.279 -1.313
C 1.181 2.569 2.030
C -2.721 -0.789 -1.156
N 0.565 1.712 1.165
H -1.973 -0.803 1.475
H 2.268 5.020 -1.044
C 1.625 3.222 -0.085
H -1.662 -3.218 2.617
H -0.772 -0.906 -2.009
N -0.965 -0.782 1.375

Frequencies (harmonic, cm-1): 20, 28, 38, 75, 96, 113, 125, 140, 161, 182, 201, 218, 248, 266, 275, 306, 326, 350, 354, 364, 373, 394, 450, 476, 506, 524, 568, 616, 631, 640, 667, 702, 730, 758, 785, 801, 805, 833, 850, 868, 883, 892, 898, 911, 923, 945, 955, 980, 1005, 1006, 1010, 1037, 1042, 1045, 1070, 1075, 1086, 1088, 1105, 1110, 1119, 1144, 1148, 1162, 1171, 1203, 1206, 1212, 1246, 1253, 1270, 1274, 1284, 1300, 1313, 1313, 1324, 1332, 1341, 1350, 1363, 1372, 1374, 1378, 1382, 1384, 1391, 1393, 1408, 1416, 1418, 1423, 1467, 1479, 1489, 1490, 1495, 1496, 1502, 1504, 1508, 1509, 1516, 1520, 1543, 1639, 2962, 2994, 3000, 3008, 3008, 3017, 3019, 3022, 3024, 3026, 3035, 3036, 3050, 3069, 3072, 3078, 3080, 3084, 3089, 3096, 3109, 3235, 3264, 3343, 3523, 3841
Zero-point energy: 1081.7 kJ/mol
Entropy at 298.15 K (vibrations below 60 cm^-1 counted as 60): 580.7 J/(mol K)
Rotational constants (GHz): 0.623, 0.170, 0.153